# Electron affinities of radicals (calculated, isolated molecules, 298.15 K, machine-learned potential, ±2 kJ/mol)

radical: anion, electron affinity (kJ/mol)
CC(C)(C)C=C[CH]S(C)(=O)=O: CC(C)(C)C=C[CH-]S(C)(=O)=O, 191.7
[CH2]S(=O)(=O)CC=CC(C)(C)C: [CH2-]S(=O)(=O)CC=CC(C)(C)C, 218.8